## Computed enthalpies of homolysis (gas phase, 298.15 K, some bonds left out, ±2 kJ/mol)

### CN(C)CNc1cccc(C(C)(C)C)c1

| bond | radicals formed | enthalpy of homolysis (kJ/mol) |
| --- | --- | --- |
| C-N | [CH2]N(C)C + CC(C)(C)c1cccc([NH])c1 | 282 |
| C-N | C[N]C + [CH2]Nc1cccc(C(C)(C)C)c1 | 307 |
| C-N | [CH3] + C[N]CNc1cccc(C(C)(C)C)c1 | 335 |
| N-H | CN(C)C[N]c1cccc(C(C)(C)C)c1 + [H] | 370 |
| C-H | CN(C)[CH]Nc1cccc(C(C)(C)C)c1 + [H] | 380 |
| C-H | [CH2]N(C)CNc1cccc(C(C)(C)C)c1 + [H] | 388 |
| C-C | CN(C)CNc1c[c]ccc1 + C[C](C)C | 410 |
| C-N | CN(C)C[NH] + CC(C)(C)c1c[c]ccc1 | 422 |
| C-H | [CH2]C(C)(C)c1cccc(NCN(C)C)c1 + [H] | 429 |
| C-H | CN(C)CNc1[c]c(C(C)(C)C)ccc1 + [H] | 466 |
| C-H | CN(C)CNc1c[c]cc(C(C)(C)C)c1 + [H] | 469 |
| C-H | CN(C)CNc1cc[c]c(C(C)(C)C)c1 + [H] | 469 |
| C-H | CN(C)CNc1[c]ccc(C(C)(C)C)c1 + [H] | 474 |

### CCSc1nonc1O

| bond | radicals formed | enthalpy of homolysis (kJ/mol) |
| --- | --- | --- |
| C-S | [CH2]C + Oc1nonc1[S] | 299 |
| C-C | [CH3] + [CH2]Sc1nonc1O | 356 |
| O-H | CCSc1nonc1[O] + [H] | 374 |
| C-H | C[CH]Sc1nonc1O + [H] | 398 |
| C-S | CC[S] + Oc1[c]non1 | 399 |
| C-H | [CH2]CSc1nonc1O + [H] | 422 |
| C-O | CCSc1[c]non1 + [OH] | 495 |

### COC(=O)C(N)C1CC1

| bond | radicals formed | enthalpy of homolysis (kJ/mol) |
| --- | --- | --- |
| C-N | COC(=O)[CH]C1CC1 + [NH2] | 321 |
| C-H | COC(=O)[C](N)C1CC1 + [H] | 328 |
| C-C | COC(=O)[CH]N + [CH]1CC1 | 333 |
| C-C | CO[C]=O + N[CH]C1CC1 | 358 |
| C-H | [CH2]OC(=O)C(N)C1CC1 + [H] | 416 |
| C-O | C[O] + NC([C]=O)C1CC1 | 418 |
| N-H | COC(=O)C([NH])C1CC1 + [H] | 423 |
| C-H | COC(=O)C(N)[C]1CC1 + [H] | 449 |
| C-H | COC(=O)C(N)C1[CH]C1 + [H] | 456 |

### CN(C=CC(F)(F)F)CCCl

| bond | radicals formed | enthalpy of homolysis (kJ/mol) |
| --- | --- | --- |
| C-N | [CH3] + FC(F)(F)C=C[N]CCCl | 305 |
| C-N | C[N]C=CC(F)(F)F + [CH2]CCl | 306 |
| C-C | [CH2]N(C)C=CC(F)(F)F + [CH2]Cl | 332 |
| C-Cl | [CH2]CN(C)C=CC(F)(F)F + [Cl] | 353 |
| C-H | CN([CH]CCl)C=CC(F)(F)F + [H] | 371 |
| C-H | [CH2]N(C=CC(F)(F)F)CCCl + [H] | 385 |
| C-H | CN(C=CC(F)(F)F)C[CH]Cl + [H] | 409 |
| C-N | C[N]CCCl + [CH]=CC(F)(F)F | 417 |
| C-H | CN([C]=CC(F)(F)F)CCCl + [H] | 454 |
| C-C | [CH]=CN(C)CCCl + F[C](F)F | 474 |
| C-H | CN(C=[C]C(F)(F)F)CCCl + [H] | 484 |
| C-F | CN(C=C[C](F)F)CCCl + [F] | 498 |

### COCCC([SiH3])(OC)OC

| bond | radicals formed | enthalpy of homolysis (kJ/mol) |
| --- | --- | --- |
| C-O | COCCC([O])([SiH3])OC + [CH3] | 281 |
| C-Si | COCC[C](OC)OC + [SiH3] | 314 |
| C-O | COCC[C]([SiH3])OC + C[O] | 330 |
| C-C | [CH2]COC + CO[C]([SiH3])OC | 340 |
| C-O | [CH3] + COC([SiH3])(CC[O])OC | 353 |
| C-C | [CH2]OC + [CH2]C([SiH3])(OC)OC | 357 |
| C-O | C[O] + [CH2]CC([SiH3])(OC)OC | 357 |
| Si-H | COCCC([SiH2])(OC)OC + [H] | 384 |
| C-H | CO[CH]CC([SiH3])(OC)OC + [H] | 394 |
| C-H | [CH2]OC([SiH3])(CCOC)OC + [H] | 397 |
| C-H | [CH2]OCCC([SiH3])(OC)OC + [H] | 404 |
| C-H | COC[CH]C([SiH3])(OC)OC + [H] | 413 |